Computed conformers (isolated molecules, atoms numbered as in the SMILES, hydrogens last, machine-learned potential, ±0.4 kJ/mol)

C#CCCC(=S)C(F)F:

conformer: shape, relative energy (kJ/mol)
- 1: C2-C3-C4-C5 -180°; C3-C4-C5-S6 79°; C4-C5-C7-F8 -63°, 0.0
- 2: C2-C3-C4-C5 -60°; C3-C4-C5-S6 96°; C4-C5-C7-F8 55°, 1.7
- 3: C2-C3-C4-C5 61°; C3-C4-C5-S6 -114°; C4-C5-C7-F8 -77°, 2.3

Cc1n[nH]c(C(N)=O)c1NC(=O)Nc1cncnc1:

- 1: N4-C5-C6-N7 180°; C5-C6-N7-H24 4°; C5-C9-N10-C11 106°; C9-N10-C11-O12 162°; N10-C11-N13-C14 -176°, 0.0
- 2: N4-C5-C6-N7 180°; C5-C6-N7-H24 1°; C5-C9-N10-C11 109°; C9-N10-C11-O12 161°; N10-C11-N13-C14 -178°, 0.0
- 3: N4-C5-C6-N7 163°; C5-C6-N7-H24 -24°; C5-C9-N10-C11 68°; C9-N10-C11-O12 -15°; N10-C11-N13-C14 172°; hydrogen bond N7-H···O12 1.88 Å, 7.7
- 4: N4-C5-C6-N7 164°; C5-C6-N7-H24 -173°; C5-C9-N10-C11 65°; C9-N10-C11-O12 -12°; N10-C11-N13-C14 -5°; hydrogen bond N7-H···O12 1.86 Å, 9.6
- 5: N4-C5-C6-N7 15°; C5-C6-N7-H24 27°; C5-C9-N10-C11 133°; C9-N10-C11-O12 7°; N10-C11-N13-C14 179°; hydrogen bond N10-H···O8 2.09 Å, 13.4

N#CN(CN)Cc1nc(Cl)nc2c1[C@@H]1CCCCS[C@@H]1O2:

- 1: C2-N3-C4-N5 74°; N3-C4-N5-H24 -59°; C2-N3-C6-C7 158°; N3-C6-C7-N8 129°, 0.0
- 2: C2-N3-C4-N5 -63°; N3-C4-N5-H24 139°; C2-N3-C6-C7 75°; N3-C6-C7-N8 93°, 2.4
- 3: C2-N3-C4-N5 173°; N3-C4-N5-H24 -55°; C2-N3-C6-C7 76°; N3-C6-C7-N8 88°, 3.8
- 4: C2-N3-C4-N5 81°; N3-C4-N5-H24 -59°; C2-N3-C6-C7 163°; N3-C6-C7-N8 111°, 6.6
- 5: C2-N3-C4-N5 54°; N3-C4-N5-H24 54°; C2-N3-C6-C7 68°; N3-C6-C7-N8 88°, 6.7

CN(C)c1ccnc(P(C)C)n1:

- 1: C1-N2-C4-C5 11°; N7-C8-P9-C10 142°, 0.0
- 2: C1-N2-C4-C5 -169°; N7-C8-P9-C10 139°, 0.2

O=C1O[C@@H](Br)C[C@H]1Cl:

- 1: differs in other angles, 0.0
- 2: differs in other angles, 3.9

Cn1ccc(Oc2nnc[nH]2)c1:

- 1: C4-C5-O6-C7 179°; C5-O6-C7-N8 0°, 0.0
- 2: C4-C5-O6-C7 -1°; C5-O6-C7-N8 -2°, 8.2
- 3: C4-C5-O6-C7 70°; C5-O6-C7-N8 -174°, 13.1
- 4: C4-C5-O6-C7 72°; C5-O6-C7-N8 -179°, 13.1